Calculated conformers of NS(=O)(=O)c1ccncc1N(C(=O)O)[C@@H](F)OC(=O)[C@@H]1CCCO1 (isolated molecules, atoms numbered as in the SMILES, hydrogens last, ±0.4 kJ/mol)

conformer	shape	ΔE (kJ/mol)
1	H25-N1-S2-O3 173°; N1-S2-C5-C6 88°; C9-C10-N11-C12 -116°; C10-N11-C12-O13 2°; N11-C12-O14-H30 179°; hydrogen bond N1-H···O13 1.99 Å	0.00
2	H25-N1-S2-O3 -171°; N1-S2-C5-C6 -90°; C9-C10-N11-C12 121°; C10-N11-C12-O13 -8°; N11-C12-O14-H30 180°; hydrogen bond N1-H···O13 1.95 Å	21.69
3	H25-N1-S2-O3 -144°; N1-S2-C5-C6 46°; C9-C10-N11-C12 -100°; C10-N11-C12-O13 -177°; N11-C12-O14-H30 -180°	28.72
4	H25-N1-S2-O3 -141°; N1-S2-C5-C6 85°; C9-C10-N11-C12 68°; C10-N11-C12-O13 -170°; N11-C12-O14-H30 180°; hydrogen bond N1-H···O19 1.95 Å	35.11